Torsional profiles (calculated, gas phase, the rest relaxed at each angle, atoms numbered as in the SMILES, hydrogens last, ±0.004 eV):

C#CC/C=C/C(C)=O

C4-C5-C6-C7 angle (degrees): torsional energy (eV)
0: 0.000
15: 0.011
30: 0.046
45: 0.096
60: 0.156
75: 0.220
90: 0.251
105: 0.223
120: 0.163
135: 0.104
150: 0.059
165: 0.035
180: 0.029
195: 0.035
210: 0.059
225: 0.104
240: 0.163
255: 0.223
270: 0.251
285: 0.220
300: 0.156
315: 0.096
330: 0.046
345: 0.011

C=C[C@@H]1C=CC1

C1-C2-C3-C4 angle (degrees): torsional energy (eV)
0: 0.015
15: 0.032
30: 0.065
45: 0.094
60: 0.106
75: 0.101
90: 0.085
105: 0.067
120: 0.059
135: 0.071
150: 0.101
165: 0.123
180: 0.105
195: 0.060
210: 0.019
225: 0.000
240: 0.006
255: 0.035
270: 0.081
285: 0.121
300: 0.127
315: 0.094
330: 0.052
345: 0.022

C/C(Cl)=C/c1ccc(C)cc1

C2-C4-C5-C6 angle (degrees): torsional energy (eV)
0: 0.006
15: 0.003
30: 0.000
45: 0.007
60: 0.029
75: 0.060
90: 0.074
105: 0.061
120: 0.033
135: 0.009
150: 0.000
165: 0.003
180: 0.006
195: 0.003
210: 0.000
225: 0.009
240: 0.033
255: 0.061
270: 0.074
285: 0.060
300: 0.029
315: 0.007
330: 0.000
345: 0.003

O=[N+]([O-])/C=N/O

O1-N2-C4-N5 angle (degrees): torsional energy (eV)
0: 0.000
15: 0.006
30: 0.023
45: 0.052
60: 0.088
75: 0.121
90: 0.137
105: 0.125
120: 0.091
135: 0.053
150: 0.023
165: 0.006
180: 0.000
195: 0.006
210: 0.023
225: 0.053
240: 0.091
255: 0.125
270: 0.137
285: 0.121
300: 0.088
315: 0.052
330: 0.023
345: 0.006

C#CCc1ccncn1

C2-C3-C4-C5 angle (degrees): torsional energy (eV)
0: 0.000
15: 0.005
30: 0.018
45: 0.037
60: 0.055
75: 0.067
90: 0.075
105: 0.083
120: 0.093
135: 0.108
150: 0.122
165: 0.133
180: 0.138
195: 0.133
210: 0.122
225: 0.108
240: 0.093
255: 0.083
270: 0.075
285: 0.067
300: 0.055
315: 0.037
330: 0.018
345: 0.005